# Tautomers, computed (isolated molecules, 298.15 K, ±1.7 to 4 kJ/mol)

tautomer A	tautomer B	ΔH (A to B) (kJ/mol)	ΔG (A to B) (kJ/mol)	B at equilibrium (%)
N#Cc1ccc(CC(Cl)C=O)cc1	N#Cc1ccc(CC(Cl)=CO)cc1	16	18	<1
CC(=O)CC(=N)c1ccncc1	CC(O)=CC(=N)c1ccncc1	-15	-12	>99
CC(=O)CC(=N)c1ccncc1	C=C(O)C=C(N)c1ccncc1	32	34	<1
CC(=O)CC(=N)c1ccncc1	C=C(O)CC(=N)c1ccncc1	42	44	<1
CC(=O)CC(=N)c1ccncc1	CC(=O)C=C(N)c1ccncc1	-39	-40	>99
C=CCC(=O)N(C)CCl	C=CC=C(O)N(C)CCl	68	71	<1
CCCC(C=O)Oc1ccccc1	CCCC(=CO)Oc1ccccc1	20	22	<1
c1nn[nH]c1CC1NCCc2cnnnc21	c1[nH]nnc1CC1NCCc2cnnnc21	1	0	46
c1nn[nH]c1CC1NCCc2cnnnc21	c1n[nH]nc1CC1NCCc2cnnnc21	-13	-13	>99
Cc1nncc(C(=O)Cc2nccnn2)c1C=CC=NO	Cc1nncc(=C(O)Cc2nccnn2)c1=CC=CN=O	154	157	<1
Cc1nncc(C(=O)Cc2nccnn2)c1C=CC=NO	Cc1nncc(C(=O)C=C2N=NC=CN2)c1C=CCN=O	111	111	<1
Cc1nncc(C(=O)Cc2nccnn2)c1C=CC=NO	CC1=NNC=C(C(O)=Cc2nccnn2)C1=CC=C=NO	108	111	<1
Cc1nncc(C(=O)Cc2nccnn2)c1C=CC=NO	Cc1nncc(=C(O)C=C2N=CC=NN2)c1=CC=CN=O	176	178	<1
COC(=O)CCCC#N	COC(O)=CCCC#N	105	105	<1